Conformers, computed (isolated molecules, atoms numbered as in the SMILES, hydrogens last, ±0.1 kcal/mol)

**C#Cn1ccc(/C(O)=N/O)c1NS(=O)(=O)[C@H]1CC[C@H](OC)N1**

conformer: shape, energy above the lowest (kcal/mol)
1: C5-C6-C7-O8 -1°; C6-C7-O8-H26 -177°; C7-N9-O10-H27 -160°; C6-C11-N12-S13 -89°; C11-N12-S13-O14 -106°; hydrogen bond O8-H···O10 1.93 Å; hydrogen bond O10-H···O20 1.85 Å; hydrogen bond N22-H···N9 2.05 Å, 0.00
2: C5-C6-C7-O8 -3°; C6-C7-O8-H26 -177°; C7-N9-O10-H27 -155°; C6-C11-N12-S13 -95°; C11-N12-S13-O14 -110°; hydrogen bond O8-H···O10 1.94 Å; hydrogen bond O10-H···O20 1.99 Å; hydrogen bond N22-H···N9 2.00 Å, 1.06
3: C5-C6-C7-O8 14°; C6-C7-O8-H26 179°; C7-N9-O10-H27 167°; C6-C11-N12-S13 101°; C11-N12-S13-O14 -105°; hydrogen bond O8-H···O10 1.96 Å; hydrogen bond N12-H···N9 2.16 Å, 1.18
4: C5-C6-C7-O8 171°; C6-C7-O8-H26 -179°; C7-N9-O10-H27 179°; C6-C11-N12-S13 -101°; C11-N12-S13-O14 -180°; hydrogen bond O8-H···O10 1.93 Å, 3.03

**C#CCC(=O)N(C)CC1CC1**

1: C2-C3-C4-O5 -112°; C3-C4-N6-C7 -8°; C4-N6-C8-C9 96°; N6-C8-C9-C10 -149°, 0.00
2: C2-C3-C4-O5 115°; C3-C4-N6-C7 -2°; C4-N6-C8-C9 100°; N6-C8-C9-C10 -80°, 0.21
3: C2-C3-C4-O5 110°; C3-C4-N6-C7 10°; C4-N6-C8-C9 -91°; N6-C8-C9-C10 -87°, 0.27
4: C2-C3-C4-O5 110°; C3-C4-N6-C7 -177°; C4-N6-C8-C9 -94°; N6-C8-C9-C10 -86°, 0.47
5: C2-C3-C4-O5 -108°; C3-C4-N6-C7 176°; C4-N6-C8-C9 -128°; N6-C8-C9-C10 139°, 0.68

**COC(=O)C/C(O)=C/CC#N**

1: C1-O2-C3-O4 0°; O2-C3-C5-C6 141°; C3-C5-C6-O7 51°; C5-C6-O7-H17 -27°; C6-C8-C9-C10 -130°; hydrogen bond O7-H···O4 1.88 Å, 0.00
2: C1-O2-C3-O4 0°; O2-C3-C5-C6 -144°; C3-C5-C6-O7 -50°; C5-C6-O7-H17 28°; C6-C8-C9-C10 -122°; hydrogen bond O7-H···O4 1.88 Å, 0.14
3: C1-O2-C3-O4 2°; O2-C3-C5-C6 62°; C3-C5-C6-O7 -61°; C5-C6-O7-H17 20°; C6-C8-C9-C10 -121°, 2.40
4: C1-O2-C3-O4 -1°; O2-C3-C5-C6 -57°; C3-C5-C6-O7 63°; C5-C6-O7-H17 -25°; C6-C8-C9-C10 -124°, 2.43

**Cc1ccc([C@H]2COC(=O)[C@@H]2N)cc1**

1: C4-C5-C6-C7 125°; C9-C11-N12-H24 158°, 0.00
2: C4-C5-C6-C7 146°; C9-C11-N12-H24 175°, 1.88
3: C4-C5-C6-C7 -59°; C9-C11-N12-H24 -48°, 2.40
4: C4-C5-C6-C7 147°; C9-C11-N12-H24 179°, 5.16

**CN(CP(C)C)c1cc(NC(=O)NC[C@H](O)c2ccncn2)cs1**

1: C1-N2-C3-P4 -122°; N2-C3-P4-C5 175°; C1-N2-C7-C8 10°; C8-C9-N10-C11 79°; C9-N10-C11-O12 158°; hydrogen bond O16-H···O12 1.85 Å, 0.00
2: C1-N2-C3-P4 64°; N2-C3-P4-C5 73°; C1-N2-C7-C8 145°; C8-C9-N10-C11 -16°; C9-N10-C11-O12 8°; hydrogen bond O16-H···O12 1.82 Å, 1.79
3: C1-N2-C3-P4 -121°; N2-C3-P4-C5 173°; C1-N2-C7-C8 9°; C8-C9-N10-C11 -178°; C9-N10-C11-O12 3°; hydrogen bond O16-H···O12 1.82 Å, 1.83
4: C1-N2-C3-P4 -79°; N2-C3-P4-C5 -177°; C1-N2-C7-C8 6°; C8-C9-N10-C11 179°; C9-N10-C11-O12 1°; hydrogen bond O16-H···N22 1.98 Å, 2.78
5: C1-N2-C3-P4 -66°; N2-C3-P4-C5 173°; C1-N2-C7-C8 176°; C8-C9-N10-C11 -4°; C9-N10-C11-O12 4°; hydrogen bond O16-H···N22 2.00 Å, 2.79

**O=C[C@]1(Nc2cnns2)CNCC[C@H]1CB(O)O**

1: O1-C2-C3-N4 167°; C2-C3-N4-C5 -60°; C3-N4-C5-C6 -177°; C13-C14-C15-B16 57°; C14-C15-B16-O17 169°; C2 on C3 equatorial; N4 on C3 axial; C15 on C14 equatorial; hydrogen bond N4-H···O18 2.00 Å, 0.00
2: O1-C2-C3-N4 171°; C2-C3-N4-C5 -66°; C3-N4-C5-C6 20°; C13-C14-C15-B16 -152°; C14-C15-B16-O17 6°; C2 on C3 equatorial; N4 on C3 axial; C15 on C14 equatorial; hydrogen bond O17-H···O1 2.20 Å, 1.88